Conformers, calculated (isolated molecules, atoms numbered as in the SMILES, hydrogens last, ±0.4 kJ/mol)

**CNc1nsc([C@H](O)[C@H]2CCCCO[C@H]2C)n1**

conformer: shape | ΔE (kJ/mol)
1: C1-N2-C3-N4 -15°; S5-C6-C7-O8 4°; C6-C7-O8-H23 -148°; C6-C7-C9-C10 54°; hydrogen bond O8-H···O14 1.94 Å | 0.0
2: C1-N2-C3-N4 -158°; S5-C6-C7-O8 4°; C6-C7-O8-H23 -150°; C6-C7-C9-C10 55°; hydrogen bond O8-H···O14 1.94 Å | 4.9
3: C1-N2-C3-N4 13°; S5-C6-C7-O8 166°; C6-C7-O8-H23 14°; C6-C7-C9-C10 70°; hydrogen bond O8-H···N17 2.07 Å | 15.7
4: C1-N2-C3-N4 -13°; S5-C6-C7-O8 165°; C6-C7-O8-H23 18°; C6-C7-C9-C10 70°; hydrogen bond O8-H···N17 2.08 Å | 15.8
5: C1-N2-C3-N4 -13°; S5-C6-C7-O8 -116°; C6-C7-O8-H23 -49°; C6-C7-C9-C10 177° | 18.6

**CNc1nsc([C@H](O)[C@H]2CCCCO[C@@H]2C)n1**

1: C1-N2-C3-N4 -15°; S5-C6-C7-O8 -7°; C6-C7-O8-H23 -74°; C6-C7-C9-C10 58° | 0.0
2: C1-N2-C3-N4 159°; S5-C6-C7-O8 -3°; C6-C7-O8-H23 -160°; C6-C7-C9-C10 51°; hydrogen bond O8-H···O14 1.93 Å | 7.2
3: C1-N2-C3-N4 15°; S5-C6-C7-O8 -133°; C6-C7-O8-H23 -40°; C6-C7-C9-C10 178° | 7.7
4: C1-N2-C3-N4 -13°; S5-C6-C7-O8 -173°; C6-C7-O8-H23 -4°; C6-C7-C9-C10 54°; hydrogen bond O8-H···N17 2.05 Å | 8.2
5: C1-N2-C3-N4 -160°; S5-C6-C7-O8 -131°; C6-C7-O8-H23 -41°; C6-C7-C9-C10 178° | 12.9

**CNc1nsc([C@H](O)[C@@H]2CCCCO[C@H]2C)n1**

1: C1-N2-C3-N4 -13°; S5-C6-C7-O8 -172°; C6-C7-O8-H23 -1°; C6-C7-C9-C10 48°; hydrogen bond O8-H···N17 2.03 Å | 0.0
2: C1-N2-C3-N4 15°; S5-C6-C7-O8 15°; C6-C7-O8-H23 65°; C6-C7-C9-C10 54° | 0.5
3: C1-N2-C3-N4 -15°; S5-C6-C7-O8 5°; C6-C7-O8-H23 -178°; C6-C7-C9-C10 57° | 0.9
4: C1-N2-C3-N4 13°; S5-C6-C7-O8 -163°; C6-C7-O8-H23 -15°; C6-C7-C9-C10 -176°; hydrogen bond O8-H···N17 2.10 Å | 3.4
5: C1-N2-C3-N4 -13°; S5-C6-C7-O8 174°; C6-C7-O8-H23 16°; C6-C7-C9-C10 -157°; hydrogen bond O8-H···N17 2.09 Å | 4.6

**CNc1nsc([C@H](O)[C@@H]2CCCCO[C@@H]2C)n1**

1: C1-N2-C3-N4 -158°; S5-C6-C7-O8 -9°; C6-C7-O8-H23 -109°; C6-C7-C9-C10 -160°; hydrogen bond O8-H···O14 1.91 Å | 0.0
2: C1-N2-C3-N4 -13°; S5-C6-C7-O8 -128°; C6-C7-O8-H23 -39°; C6-C7-C9-C10 -42° | 11.6
3: C1-N2-C3-N4 -13°; S5-C6-C7-O8 -126°; C6-C7-O8-H23 -44°; C6-C7-C9-C10 -62° | 15.8
4: C1-N2-C3-N4 158°; S5-C6-C7-O8 31°; C6-C7-O8-H23 58°; C6-C7-C9-C10 71° | 16.5
5: C1-N2-C3-N4 -13°; S5-C6-C7-O8 -171°; C6-C7-O8-H23 -5°; C6-C7-C9-C10 -180°; hydrogen bond O8-H···N17 2.09 Å | 18.4

**CNc1nsc(Cl)c1C(=O)OC**

1: C1-N2-C3-N4 -4°; C6-C8-C9-O10 178°; C8-C9-O11-C12 180°; hydrogen bond N2-H···O10 2.00 Å | 0.0
2: C1-N2-C3-N4 -10°; C6-C8-C9-O10 -8°; C8-C9-O11-C12 -180° | 10.5

**CNc1nsc(S)n1**

1: C1-N2-C3-N4 -13°; S5-C6-S7-H13 1° | 0.0
2: C1-N2-C3-N4 14°; S5-C6-S7-H13 179° | 0.4
3: C1-N2-C3-N4 -161°; S5-C6-S7-H13 1° | 5.4
4: C1-N2-C3-N4 159°; S5-C6-S7-H13 179° | 5.9